Electron affinities of radicals (computed, isolated molecules, 298.15 K, from a machine-learned potential, ±2 kJ/mol)

radical: anion, electron affinity (kJ/mol)
- [S]c1c[nH]c(Cc2ccccc2)n1: [S-]c1c[nH]c(Cc2ccccc2)n1, 183.7
- SC1=C[N]C(Cc2ccccc2)=N1: Sc1c[n-]c(Cc2ccccc2)n1, 257.0